## Binding of pairs of molecules, calculated (isolated molecules, best geometry found, against the relaxed molecules far apart, ±0.4 kJ/mol)

pair: binding energy (kJ/mol) | closest contact
CNC (dimethylamine) with CC(C)C (isobutane): 9 | H···H 2.41 Å
C=NCCC#N with C#C (acetylene): 17 | N···H 2.29 Å
OCC[C@@H]1CS1 with c1ccccc1 (benzene): 20 | H···C 2.52 Å
CO[SiH2]C=O with CO (methanol): 22 | O···H 1.96 Å
CC(=O)[S@@](C)=O with C1CCOC1 (tetrahydrofuran): 28 | H···O 2.34 Å
NC=O (formamide) with ClC(Cl)Cl (chloroform): 29 | O···H 2.10 Å
O=C(CO)CS with C1CCOC1 (tetrahydrofuran): 35 | H···H 2.52 Å
O=C[O-] (formate) with CC=O (acetaldehyde): 62 | O···H 2.24 Å